Computed reaction enthalpies from bond strengths (isolated molecules, 298.15 K, bond dissociation enthalpies in kJ/mol, ±1.8 kJ/mol)

C=C(C)C(Cl)Cl + ammonia (N) -> C=C(C)C(N)Cl + hydrogen chloride (Cl): ΔH -20 kJ/mol
  broken: C-Cl in C=C(C)C(Cl)Cl 280, N-H in ammonia (N) 449
  formed: C-N in C=C(C)C(N)Cl 318, Cl-H in hydrogen chloride (Cl) 431